## Conformers (calculated, isolated molecules, atoms numbered as in the SMILES, hydrogens last, ±0.4 kJ/mol)

### O=CC(C=O)/C=C\CCO

conformer  shape                                                                                                                       ΔE (kJ/mol)
1          O1-C2-C3-C4 -17°; C2-C3-C4-O5 150°; C2-C3-C6-C7 123°; C6-C7-C8-C9 89°; C7-C8-C9-O10 -68°; hydrogen bond O10-H···O5 2.12 Å   0.00
2          O1-C2-C3-C4 -10°; C2-C3-C4-O5 126°; C2-C3-C6-C7 110°; C6-C7-C8-C9 -94°; C7-C8-C9-O10 69°                                    7.30
3          O1-C2-C3-C4 -11°; C2-C3-C4-O5 124°; C2-C3-C6-C7 90°; C6-C7-C8-C9 -113°; C7-C8-C9-O10 62°                                    7.61
4          O1-C2-C3-C4 -151°; C2-C3-C4-O5 16°; C2-C3-C6-C7 100°; C6-C7-C8-C9 -67°; C7-C8-C9-O10 -46°; hydrogen bond O10-H···O1 2.19 Å  11.72

### CCCC(C)(C)C1(O)CCCC1

conformer  shape                                                                    ΔE (kJ/mol)
1          C1-C2-C3-C4 -175°; C2-C3-C4-C5 74°; C3-C4-C7-O8 -172°; C4-C7-O8-H26 72°  0.00
2          C1-C2-C3-C4 175°; C2-C3-C4-C5 49°; C3-C4-C7-O8 53°; C4-C7-O8-H26 -71°    0.18
3          C1-C2-C3-C4 174°; C2-C3-C4-C5 177°; C3-C4-C7-O8 168°; C4-C7-O8-H26 -69°  3.40
4          C1-C2-C3-C4 174°; C2-C3-C4-C5 47°; C3-C4-C7-O8 170°; C4-C7-O8-H26 168°   3.93
5          C1-C2-C3-C4 169°; C2-C3-C4-C5 176°; C3-C4-C7-O8 46°; C4-C7-O8-H26 -70°   4.96

### Oc1ccno1

conformer  shape              ΔE (kJ/mol)
1          H7-O1-C2-C3 -180°  0.00
2          H7-O1-C2-C3 -2°    6.58

9
Oc1ccno1 conformer 1, 0.00 kJ/mol
O -0.296 1.910 -0.699
C -0.058 0.704 -0.188
C -0.486 -0.525 -0.568
C 0.131 -1.365 0.392
N 0.858 -0.713 1.262
O 0.733 0.642 0.882
H 0.174 2.564 -0.172
H -1.128 -0.779 -1.388
H 0.073 -2.437 0.481

9
Oc1ccno1 conformer 2, 6.58 kJ/mol
O 1.777 -0.943 0.535
C 0.735 -0.238 0.097
C -0.608 -0.289 0.304
C -1.073 0.781 -0.500
N -0.111 1.408 -1.123
O 1.067 0.743 -0.733
H 1.463 -1.610 1.149
H -1.164 -0.971 0.918
H -2.086 1.119 -0.647

### COc1cc(C(F)(F)F)no1

conformer  shape                              ΔE (kJ/mol)
1          C1-O2-C3-C4 0°; C4-C5-C6-F7 120°   0.00
2          C1-O2-C3-C4 180°; C4-C5-C6-F7 -1°  0.93

15
COc1cc(C(F)(F)F)no1 conformer 1, 0.00 kJ/mol
C -1.260 -1.371 2.099
O -0.440 -0.209 2.216
C 0.028 0.234 1.065
C -0.089 -0.165 -0.233
C 0.694 0.805 -0.901
C 0.959 0.900 -2.375
F 0.528 2.052 -2.883
F 0.323 -0.089 -3.013
F 2.255 0.793 -2.654
N 1.225 1.690 -0.102
O 0.793 1.321 1.172
H -1.565 -1.622 3.107
H -2.133 -1.156 1.485
H -0.690 -2.192 1.665
H -0.629 -0.993 -0.647

15
COc1cc(C(F)(F)F)no1 conformer 2, 0.93 kJ/mol
C -0.626 1.990 2.204
O -0.752 1.814 0.785
C -0.283 0.683 0.293
C -0.257 0.227 -0.990
C 0.367 -1.028 -0.839
C 0.683 -2.021 -1.919
F 0.271 -1.553 -3.101
F 0.078 -3.188 -1.711
F 1.991 -2.253 -2.009
N 0.690 -1.317 0.397
O 0.267 -0.203 1.132
H -1.074 2.954 2.410
H -1.157 1.202 2.732
H 0.422 1.987 2.494
H -0.618 0.706 -1.878

### CC(=O)Oc1cc(-c2ccccc2)c(C#N)o1

conformer  shape                                                   ΔE (kJ/mol)
1          C1-C2-O4-C5 179°; C2-O4-C5-C6 0°; C6-C7-C8-C9 154°      0.00
2          C1-C2-O4-C5 -178°; C2-O4-C5-C6 -105°; C6-C7-C8-C9 -27°  3.80
3          C1-C2-O4-C5 -177°; C2-O4-C5-C6 -102°; C6-C7-C8-C9 29°   3.80
4          C1-C2-O4-C5 -3°; C2-O4-C5-C6 110°; C6-C7-C8-C9 28°      17.41
5          C1-C2-O4-C5 -4°; C2-O4-C5-C6 111°; C6-C7-C8-C9 153°     17.55